Computed positions (Å), relaxed molecules. Atoms in the order of the SMILES, hydrogens last

# C=C[C@H](OC/C=C\P(C)C)P(C)C

Positions:
C1 -2.765 0.504 -1.589
C2 -2.015 1.035 -0.625
C3 -1.278 0.240 0.410
O4 -1.225 -1.142 0.106
C5 -0.191 -1.457 -0.828
C6 1.144 -1.469 -0.151
C7 2.159 -0.632 -0.402
P8 2.140 0.703 -1.641
C9 3.756 0.339 -2.439
C10 2.679 2.076 -0.541
P11 -2.053 0.525 2.080
C12 -3.529 -0.551 1.910
C13 -0.977 -0.580 3.076
H14 -2.868 -0.568 -1.687
H15 -3.285 1.132 -2.298
H16 -1.925 2.111 -0.534
H17 -0.259 0.640 0.506
H18 -0.204 -0.756 -1.663
H19 -0.433 -2.451 -1.201
H20 1.257 -2.213 0.633
H21 3.072 -0.743 0.181
H22 4.551 0.207 -1.703
H23 3.671 -0.566 -3.037
H24 4.022 1.162 -3.102
H25 1.867 2.348 0.131
H26 2.920 2.947 -1.151
H27 3.555 1.804 0.051
H28 -3.257 -1.558 1.600
H29 -4.042 -0.588 2.870
H30 -4.209 -0.120 1.177
H31 -0.911 -1.573 2.635
H32 -1.383 -0.656 4.084
H33 0.021 -0.148 3.147

C3 [C@H]: H17, O4, P11 anticlockwise seen from C2
C6=C7 Z: C5 and P8 on the same side

# N#C[C@H]1C(=O)NC(=O)[C@@H]1c1ccncc1

Positions:
N1 1.653 -1.871 2.754
C2 0.920 -1.757 1.868
C3 0.001 -1.537 0.760
C4 -1.246 -2.428 0.830
O5 -1.293 -3.593 1.103
N6 -2.308 -1.627 0.461
C7 -2.003 -0.288 0.277
O8 -2.775 0.552 -0.097
C9 -0.545 -0.094 0.679
C10 0.261 0.806 -0.214
C11 -0.034 0.977 -1.562
C12 0.809 1.769 -2.334
N13 1.898 2.380 -1.862
C14 2.169 2.210 -0.566
C15 1.389 1.444 0.292
H16 0.512 -1.793 -0.172
H17 -3.243 -1.990 0.350
H18 -0.571 0.328 1.686
H19 -0.909 0.531 -2.010
H20 0.595 1.922 -3.384
H21 3.051 2.713 -0.195
H22 1.664 1.344 1.333